Computed electron affinities of radicals (isolated molecules, 298.15 K, machine-learned potential, ±1.9 kJ/mol)

radical: anion, electron affinity (kJ/mol)
- COC(=O)[CH]N=C=S: COC(=O)[CH-]N=C=S, 225.6